Bond dissociation enthalpy by substituent, computed (isolated molecules, 298.15 K, ±0.5 kcal/mol):

substituent: molecule; product; bond dissociation enthalpy (kcal/mol)
- acetyl: CC(=O)CC(O)Oc1ccccc1; CC(=O)[CH]C(O)Oc1ccccc1 + [H]; 96.1
- dihydroxyboryl: OB(O)CC(O)Oc1ccccc1; OB(O)[CH]C(O)Oc1ccccc1 + [H]; 97.9
- propargyl: C#CCCC(O)Oc1ccccc1; C#CC[CH]C(O)Oc1ccccc1 + [H]; 101.9
- fluoromethyl: OC(CCF)Oc1ccccc1; OC([CH]CF)Oc1ccccc1 + [H]; 102.2
- methoxymethyl: COCCC(O)Oc1ccccc1; COC[CH]C(O)Oc1ccccc1 + [H]; 102.6
- H: CC(O)Oc1ccccc1; [CH2]C(O)Oc1ccccc1 + [H]; 103.4

- methyl: CCOC(=O)C(N)C(N)=O; CCOC(=O)[CH]C(N)=O + [NH2]; 78.8
- cyclopropyl: NC(=O)C(N)C(=O)OCC1CC1; NC(=O)[CH]C(=O)OCC1CC1 + [NH2]; 78.9
- vinyl: C=CCOC(=O)C(N)C(N)=O; C=CCOC(=O)[CH]C(N)=O + [NH2]; 78.9
- phenyl: NC(=O)C(N)C(=O)OCc1ccccc1; NC(=O)[CH]C(=O)OCc1ccccc1 + [NH2]; 79.2
- acetoxy: CC(=O)OCOC(=O)C(N)C(N)=O; CC(=O)OCOC(=O)[CH]C(N)=O + [NH2]; 79.5
- dimethylamino: CN(C)COC(=O)C(N)C(N)=O; CN(C)COC(=O)[CH]C(N)=O + [NH2]; 80.2
- nitro: NC(=O)C(N)C(=O)OC[N+](=O)[O-]; NC(=O)[CH]C(=O)OC[N+](=O)[O-] + [NH2]; 80.2
- carbamoyl: NC(=O)COC(=O)C(N)C(N)=O; NC(=O)[CH]C(=O)OCC(N)=O + [NH2]; 84.3

- hydroxy: N#Cc1cccc(NCO)c1; N#Cc1[c]ccc(NCO)c1 + [H]; 115.5
- phenyl: N#Cc1cccc(NCc2ccccc2)c1; N#Cc1[c]ccc(NCc2ccccc2)c1 + [H]; 115.5
- hydroxymethyl: N#Cc1cccc(NCCO)c1; N#Cc1[c]ccc(NCCO)c1 + [H]; 115.5
- fluoro: N#Cc1cccc(NCF)c1; N#Cc1[c]ccc(NCF)c1 + [H]; 115.5
- bromo: N#Cc1cccc(NCBr)c1; N#Cc1[c]ccc(NCBr)c1 + [H]; 115.6
- carbamoyl: N#Cc1cccc(NCC(N)=O)c1; N#Cc1[c]ccc(NCC(N)=O)c1 + [H]; 115.6
- methoxycarbonyl: COC(=O)CNc1cccc(C#N)c1; COC(=O)CNc1cc[c]c(C#N)c1 + [H]; 115.6
- trifluoromethyl: N#Cc1cccc(NCC(F)(F)F)c1; N#Cc1[c]ccc(NCC(F)(F)F)c1 + [H]; 115.7